Calculated conformers (gas phase, atoms numbered as in the SMILES, hydrogens last, ±0.1 kcal/mol)

**C=C[C@@H](CC#N)N/C=C/Cl**

conformer: shape, energy above the lowest (kcal/mol)
- 1: C1-C2-C3-C4 -118°; C2-C3-C4-C5 70°; C2-C3-N7-C8 72°; C3-N7-C8-C9 6°, 0.00
- 2: C1-C2-C3-C4 -137°; C2-C3-C4-C5 64°; C2-C3-N7-C8 167°; C3-N7-C8-C9 -16°, 0.05
- 3: C1-C2-C3-C4 1°; C2-C3-C4-C5 67°; C2-C3-N7-C8 165°; C3-N7-C8-C9 -16°, 0.21
- 4: C1-C2-C3-C4 113°; C2-C3-C4-C5 -71°; C2-C3-N7-C8 158°; C3-N7-C8-C9 10°, 0.34
- 5: C1-C2-C3-C4 -140°; C2-C3-C4-C5 -173°; C2-C3-N7-C8 -74°; C3-N7-C8-C9 24°, 1.37

**c1ncc(CCCc2cnn[nH]2)cn1**

- 1: C3-C4-C5-C6 115°; C4-C5-C6-C7 -56°; C5-C6-C7-C8 -57°; C6-C7-C8-C9 -61°, 0.00
- 2: C3-C4-C5-C6 68°; C4-C5-C6-C7 60°; C5-C6-C7-C8 59°; C6-C7-C8-C9 -116°, 0.08
- 3: C3-C4-C5-C6 -93°; C4-C5-C6-C7 179°; C5-C6-C7-C8 -62°; C6-C7-C8-C9 109°, 0.67
- 4: C3-C4-C5-C6 -75°; C4-C5-C6-C7 -67°; C5-C6-C7-C8 177°; C6-C7-C8-C9 94°, 0.94
- 5: C3-C4-C5-C6 89°; C4-C5-C6-C7 -179°; C5-C6-C7-C8 179°; C6-C7-C8-C9 -108°, 1.25

**C=NC(=O)Cc1ccc(Cl)cc1**

- 1: C1-N2-C3-O4 -75°; N2-C3-C5-C6 -78°; C3-C5-C6-C7 105°, 0.00
- 2: C1-N2-C3-O4 51°; N2-C3-C5-C6 -82°; C3-C5-C6-C7 -74°, 0.85
- 3: C1-N2-C3-O4 53°; N2-C3-C5-C6 170°; C3-C5-C6-C7 67°, 0.85

**C#CC/N=C/CS(C)(=O)=O**

- 1: C2-C3-N4-C5 112°; N4-C5-C6-S7 103°; C5-C6-S7-C8 -66°, 0.00
- 2: C2-C3-N4-C5 119°; N4-C5-C6-S7 -102°; C5-C6-S7-C8 71°, 0.61